# Bond dissociation enthalpy by substituent (calculated, gas phase, 298.15 K, machine-learned potential, ±0.6 kcal/mol)

| substituent | molecule | product | bond dissociation enthalpy (kcal/mol) |
| --- | --- | --- | --- |
| bromo | ON1CCC(Br)C1 | ON1C[CH]C(Br)C1 + [H] | 96.4 |
| chloro | ON1CCC(Cl)C1 | ON1C[CH]C(Cl)C1 + [H] | 98.0 |
| methylthio | CSC1CCN(O)C1 | CSC1[CH]CN(O)C1 + [H] | 98.3 |
| acetamido | CC(=O)NC1CCN(O)C1 | CC(=O)NC1[CH]CN(O)C1 + [H] | 98.5 |
| carbamoyl | NC(=O)C1CCN(O)C1 | NC(=O)C1[CH]CN(O)C1 + [H] | 98.7 |
| methoxycarbonyl | COC(=O)C1CCN(O)C1 | COC(=O)C1[CH]CN(O)C1 + [H] | 98.8 |
| dimethylamino | CN(C)C1CCN(O)C1 | CN(C)C1[CH]CN(O)C1 + [H] | 99.1 |
| nitro | O=[N+]([O-])C1CCN(O)C1 | O=[N+]([O-])C1[CH]CN(O)C1 + [H] | 99.8 |

| substituent | molecule | product | bond dissociation enthalpy (kcal/mol) |
| --- | --- | --- | --- |
| 4-aminophenyl | CC(=O)Nc1cccc(Cc2ccc(N)cc2)c1 | CC(=O)Nc1cc[c]c(Cc2ccc(N)cc2)c1 + [H] | 113.1 |
| phenyl | CC(=O)Nc1cccc(Cc2ccccc2)c1 | CC(=O)Nc1cc[c]c(Cc2ccccc2)c1 + [H] | 113.2 |
| amino | CC(=O)Nc1cccc(CN)c1 | CC(=O)Nc1cc[c]c(CN)c1 + [H] | 113.2 |
| H | CC(=O)Nc1cccc(C)c1 | CC(=O)Nc1cc[c]c(C)c1 + [H] | 113.3 |
| ethyl | CCCc1cccc(NC(C)=O)c1 | CCCc1[c]ccc(NC(C)=O)c1 + [H] | 113.3 |
| allyl | C=CCCc1cccc(NC(C)=O)c1 | C=CCCc1[c]ccc(NC(C)=O)c1 + [H] | 113.3 |
| trifluoromethoxy | CC(=O)Nc1cccc(COC(F)(F)F)c1 | CC(=O)Nc1cc[c]c(COC(F)(F)F)c1 + [H] | 113.7 |
| trifluoromethyl | CC(=O)Nc1cccc(CC(F)(F)F)c1 | CC(=O)Nc1cc[c]c(CC(F)(F)F)c1 + [H] | 113.9 |

| substituent | molecule | product | bond dissociation enthalpy (kcal/mol) |
| --- | --- | --- | --- |
| ethynyl | C#CCC(O)CCc1ccccc1 | C#C[CH2] + O[CH]CCc1ccccc1 | 77.2 |
| dimethylamino | CN(C)CC(O)CCc1ccccc1 | [CH2]N(C)C + O[CH]CCc1ccccc1 | 80.5 |
| cyano | N#CCC(O)CCc1ccccc1 | [CH2]C#N + O[CH]CCc1ccccc1 | 80.6 |
| methylthio | CSCC(O)CCc1ccccc1 | [CH2]SC + O[CH]CCc1ccccc1 | 81.5 |
| methoxycarbonyl | COC(=O)CC(O)CCc1ccccc1 | [CH2]C(=O)OC + O[CH]CCc1ccccc1 | 84.8 |
| nitrosooxy | O=NOCC(O)CCc1ccccc1 | [CH2]ON=O + O[CH]CCc1ccccc1 | 85.6 |
| carboxy | O=C(O)CC(O)CCc1ccccc1 | [CH2]C(=O)O + O[CH]CCc1ccccc1 | 85.6 |
| fluoro | OC(CF)CCc1ccccc1 | O[CH]CCc1ccccc1 + [CH2]F | 89.7 |